Electron affinities of radicals, computed (isolated molecules, 298.15 K, machine-learned potential, ±0.6 kcal/mol):

radical: anion; electron affinity (kcal/mol)
[CH2]S(=O)(=O)C1CCC(F)C(C=O)C1: [CH2-]S(=O)(=O)C1CCC(F)C(C=O)C1; 57.7
CS(=O)(=O)[C]1CCC(F)C(C=O)C1: CS(=O)(=O)[C-]1CCC(F)C(C=O)C1; 51.8
CS(=O)(=O)C1CCC(F)[C](C=O)C1: CS(=O)(=O)C1CCC(F)[C-](C=O)C1; 60.3
[CH2]S(=O)(=O)C1CCC(O)CC1C(=O)O: [CH2-]S(=O)(=O)C1CCC(O)CC1C(=O)O; 69.3
CS(=O)(=O)[C]1CCC(O)CC1C(=O)O: CS(=O)(=O)[C-]1CCC(O)CC1C(=O)O; 52.1
CS(=O)(=O)C1CCC(O)C[C]1C(=O)O: CS(=O)(=O)C1CCC(O)C[C-]1C(=O)O; 54.1
CS(=O)(=O)C1CCC(O)CC1C([O])=O: CS(=O)(=O)C1CCC(O)CC1C(=O)[O-]; 101.7
[CH2]S(=O)(=O)C1CCC(O)CC1C(N)=O: [CH2-]S(=O)(=O)C1CCC(O)CC1C(N)=O; 60.9
CS(=O)(=O)[C]1CCC(O)CC1C(N)=O: CS(=O)(=O)[C-]1CCC(O)CC1C(N)=O; 55.8
CS(=O)(=O)C1CCC(O)CC1C([NH])=O: CS(=O)(=O)C1CCC(O)CC1C([NH-])=O; 81.2
CSC1CC(C(C)(C)C)CC[C]1C(C)=O: CSC1CC(C(C)(C)C)CC[C-]1C(C)=O; 43.5
[CH2]C(=O)C1CCC(C(C)(C)C)CC1SC: [CH2-]C(=O)C1CCC(C(C)(C)C)CC1SC; 49.6
CSC1CC(C(C)(C)C)CCC1[S]: CSC1CC(C(C)(C)C)CCC1[S-]; 54.2
CSC1CC(C[O])CCC1NC(C)=O: CSC1CC(C[O-])CCC1NC(C)=O; 62.2
CSC1CC(CO)CCC1[N]C(C)=O: CSC1CC(CO)CCC1[N-]C(C)=O; 66.6
[CH2]C(=O)NC1CCC(CO)CC1SC: [CH2-]C(=O)NC1CCC(CO)CC1SC; 38.0
CSC1CC[C](C#N)CC1O: CSC1CC[C-](C#N)CC1O; 36.2
CSC1CCC(C#N)CC1[O]: CSC1CCC(C#N)CC1[O-]; 65.7
CSC1CC[C](C(=O)O)C(NC(C)=O)C1: CSC1CC[C-](C(=O)O)C(NC(C)=O)C1; 48.9
CSC1CCC(C([O])=O)C(NC(C)=O)C1: CSC1CCC(C(=O)[O-])C(NC(C)=O)C1; 93.9
CSC1CCC(C(=O)O)C([N]C(C)=O)C1: CSC1CCC(C(=O)O)C([N-]C(C)=O)C1; 81.9
CSC1CCC(C(C)(C)C)CC1[N]C(C)=O: CSC1CCC(C(C)(C)C)CC1[N-]C(C)=O; 64.7
[CH2]C(=O)NC1CC(C(C)(C)C)CCC1SC: [CH2-]C(=O)NC1CC(C(C)(C)C)CCC1SC; 37.5